Tautomers (calculated, gas phase, 298.15 K, ±1.7 kJ/mol)

tautomer A	tautomer B	ΔH (A to B) (kJ/mol)	ΔG (A to B) (kJ/mol)	B at equilibrium (%)
O=C(O)CNCC1CC1	OC(O)=CNCC1CC1	89.9	88.2	<1